Distorted molecules, calculated positions (Å), displacements from the relaxed shape (Å), forces (eV/Å, ±0.009) and work on the way back, half of force times distance (eV). Atoms in the order of the SMILES, hydrogens last

COCCC(=O)O/N=C\P(C)C

C1: at (0.00, -0.76, 4.90); moved by (0.02, 0.03, -0.03); force (-2.06, 0.07, -0.10); work (0.02)
O2: at (0.45, -0.49, 3.57); moved by (0.01, 0.06, -0.05); force (0.47, -4.37, 4.10); work (0.23)
C3: at (0.21, 0.76, 3.26); moved by (0.05, 0.00, 0.06); force (-2.68, 3.18, -0.18); work (0.07)
C4: at (0.46, 0.74, 1.84); moved by (0.00, -0.10, 0.12); force (4.41, 2.20, -7.21); work (0.54)
C5: at (-0.59, 0.09, 0.78); moved by (0.01, -0.04, -0.14); force (-1.98, 1.45, 5.64); work (0.43)
O6: at (-1.74, -0.07, 1.17); moved by (-0.07, 0.13, -0.16); force (1.00, -0.23, -0.04); work (0.05)
O7: at (-0.42, -0.09, -0.48); moved by (-0.09, 0.06, -0.08); force (2.36, -0.06, -2.94); work (-0.01)
N8: at (0.88, 0.39, -0.92); moved by (-0.02, 0.02, -0.06); force (1.05, -0.69, -0.38); work (0.01)
C9: at (1.22, -0.11, -2.08); moved by (0.15, -0.14, 0.00); force (-4.71, 0.23, 1.72); work (0.37)
P10: at (-0.02, -0.98, -3.14); moved by (-0.03, 0.07, -0.04); force (3.79, -3.65, 0.72); work (0.20)
C11: at (0.85, -0.65, -4.69); moved by (0.13, -0.07, 0.04); force (-17.05, 6.24, -3.82); work (1.40)
C12: at (-1.37, -0.02, -3.18); moved by (0.18, 0.07, -0.03); force (-9.15, -3.74, 1.71); work (0.98)
H13: at (0.37, -0.09, 5.67); moved by (-0.08, 0.02, 0.03); force (0.87, 0.30, -0.02); work (0.03)
H14: at (-1.11, -0.65, 5.03); moved by (-0.01, 0.03, 0.04); force (0.40, 0.49, -0.80); work (0.01)
H15: at (0.07, -1.77, 5.21); moved by (-0.18, 0.04, 0.03); force (1.16, -0.90, -0.23); work (0.13)
H16: at (-0.98, 0.93, 3.34); moved by (-0.09, -0.07, -0.05); force (2.46, 0.51, 0.44); work (0.14)
H17: at (0.91, 1.53, 3.86); moved by (0.12, 0.06, 0.11); force (-1.74, -1.29, -1.24); work (0.21)
H18: at (1.65, 0.45, 1.49); moved by (0.21, 0.04, -0.02); force (-3.23, -0.05, 1.39); work (0.35)
H19: at (0.63, 1.79, 1.38); moved by (0.13, -0.08, 0.00); force (-0.86, -1.08, 0.83); work (0.01)
H20: at (2.08, 0.27, -2.48); moved by (0.07, -0.11, 0.01); force (2.52, 0.81, -0.76); work (-0.04)
H21: at (0.12, -1.08, -5.70); moved by (-0.02, -0.01, -0.18); force (2.39, 0.58, 3.07); work (0.30)
H22: at (1.68, -0.90, -4.72); moved by (-0.06, 0.03, 0.08); force (13.71, -4.30, -0.75); work (0.51)
H23: at (0.68, 0.50, -5.01); moved by (-0.02, 0.00, -0.11); force (0.91, -2.10, 0.97); work (0.06)
H24: at (-2.21, -0.20, -2.14); moved by (-0.12, 0.02, 0.07); force (3.05, 0.72, -2.90); work (0.28)
H25: at (-1.40, 0.92, -3.47); moved by (-0.02, -0.05, -0.14); force (0.30, 4.68, -0.92); work (0.06)
H26: at (-2.22, -0.53, -3.97); moved by (-0.06, -0.03, -0.01); force (2.62, 1.01, 1.71); work (0.10)

Sum of the work: 6.45 eV. Energy above the relaxed shape: 6.54 eV

O[C@@H](Br)/C=C/OC(F)(F)F

O1: at (-1.75, 0.64, 1.36); moved by (0.02, 0.00, 0.00); force (-0.94, 0.24, 0.03); work (0.01)
C2: at (-1.86, 1.00, 0.04); moved by (-0.02, 0.00, 0.01); force (2.32, -0.28, -0.41); work (0.03)
Br3: at (-1.87, 2.95, -0.16); moved by (-0.03, -0.04, 0.01); force (0.04, 0.39, -0.02); work (0.01)
C4: at (-0.67, 0.44, -0.73); moved by (0.01, -0.02, 0.00); force (-1.49, 0.92, -0.01); work (0.02)
C5: at (0.27, -0.22, -0.09); moved by (-0.02, -0.01, 0.03); force (1.81, -0.59, -1.17); work (0.03)
O6: at (1.38, -0.70, -0.84); moved by (0.04, -0.01, 0.03); force (-1.99, 1.05, -0.59); work (0.05)
C7: at (2.29, -1.36, -0.16); moved by (0.00, 0.00, 0.02); force (0.93, -0.33, -0.96); work (0.01)
F8: at (2.86, -0.58, 0.74); moved by (0.00, 0.02, -0.01); force (0.46, 0.07, 0.88); work (0.00)
F9: at (3.23, -1.77, -1.01); moved by (0.02, -0.02, 0.03); force (0.19, 0.34, -0.05); work (0.00)
F10: at (1.82, -2.44, 0.40); moved by (0.02, -0.01, -0.04); force (-0.50, -0.78, 1.14); work (0.02)
H11: at (-2.53, 0.99, 1.82); moved by (0.00, -0.01, 0.01); force (0.43, -0.24, -0.03); work (0.00)
H12: at (-2.76, 0.75, -0.46); moved by (0.03, 0.02, -0.03); force (-1.10, -0.50, -0.12); work (0.02)
H13: at (-0.62, 0.64, -1.81); moved by (0.03, 0.00, -0.02); force (0.05, -0.18, 0.50); work (0.00)
H14: at (0.33, -0.41, 0.95); moved by (0.02, 0.01, 0.01); force (-0.22, -0.11, 0.82); work (0.00)

Sum of the work: 0.21 eV. Energy above the relaxed shape: 0.21 eV

C=C[C@@H]1O[C@@H]1C

C1: at (0.98, -0.14, 1.80); moved by (0.01, 0.01, 0.00); force (-2.16, -0.75, 0.51); work (0.01)
C2: at (-0.13, -0.73, 1.30); moved by (-0.02, -0.01, 0.03); force (2.62, 0.86, -1.13); work (0.05)
C3: at (-0.21, -1.12, -0.12); moved by (0.01, 0.00, 0.02); force (-0.73, -0.47, -0.62); work (0.01)
O4: at (0.87, -0.83, -0.98); moved by (-0.01, 0.00, 0.02); force (0.31, 0.44, -0.20); work (0.00)
C5: at (-0.38, -0.16, -1.25); moved by (-0.02, 0.01, 0.01); force (-0.07, -1.01, -0.35); work (0.01)
C6: at (-0.39, 1.31, -1.06); moved by (-0.01, -0.01, 0.01); force (1.01, 1.25, -0.25); work (0.01)
H7: at (1.00, 0.13, 2.84); moved by (0.00, 0.01, -0.01); force (0.09, 0.12, 0.30); work (0.00)
H8: at (1.81, 0.05, 1.20); moved by (-0.03, 0.00, 0.00); force (1.15, 0.22, -0.86); work (0.02)
H9: at (-0.97, -0.92, 1.88); moved by (0.01, 0.01, -0.01); force (-1.50, -0.38, 1.17); work (0.02)
H10: at (-0.61, -2.12, -0.33); moved by (0.03, -0.01, -0.03); force (-0.06, 0.31, 0.34); work (0.01)
H11: at (-0.88, -0.54, -2.17); moved by (-0.02, 0.00, -0.03); force (0.40, 0.32, 0.83); work (0.02)
H12: at (0.12, 1.61, -0.13); moved by (0.01, 0.01, 0.01); force (-0.31, -0.29, -0.51); work (0.01)
H13: at (0.15, 1.83, -1.91); moved by (0.01, 0.03, -0.01); force (-0.53, -0.61, 0.78); work (0.02)
H14: at (-1.40, 1.70, -1.04); moved by (0.00, 0.02, 0.02); force (-0.22, -0.01, -0.02); work (0.00)

Sum of the work: 0.17 eV. Energy above the relaxed shape: 0.17 eV

C[S@@](=O)C[C@@H](O)c1ccco1

C1: at (-1.94, -1.96, -2.33); moved by (0.00, 0.06, -0.04); force (1.12, -2.13, 0.81); work (0.08)
S2: at (-1.02, -0.37, -2.32); moved by (0.18, 0.02, -0.01); force (-5.17, -0.45, -3.53); work (0.45)
O3: at (-2.32, 0.47, -2.26); moved by (-0.01, -0.11, -0.14); force (2.30, 0.33, 0.44); work (0.06)
C4: at (-0.27, -0.43, -0.81); moved by (0.09, 0.08, -0.09); force (-8.24, 2.22, 4.77); work (0.50)
C5: at (-0.14, 0.99, -0.37); moved by (-0.16, 0.09, -0.12); force (6.80, 1.38, 0.54); work (0.51)
O6: at (-1.21, 1.74, -0.04); moved by (-0.10, 0.12, -0.20); force (7.73, 2.55, 9.09); work (1.14)
C7: at (1.00, 0.88, 1.06); moved by (0.06, 0.06, 0.15); force (-4.32, -3.52, -23.59); work (2.00)
C8: at (0.89, 1.17, 2.14); moved by (0.08, -0.02, -0.07); force (-5.52, 6.23, 23.85); work (1.12)
C9: at (2.17, 0.73, 2.92); moved by (0.12, -0.11, 0.08); force (-4.17, 1.94, -4.37); work (0.53)
C10: at (2.78, 0.41, 1.79); moved by (-0.05, 0.11, -0.08); force (5.49, -2.36, 4.85); work (0.46)
O11: at (2.12, 0.32, 0.72); moved by (-0.04, 0.04, 0.04); force (0.73, -0.55, -4.18); work (0.11)
H12: at (-2.60, -2.25, -3.21); moved by (-0.09, -0.12, 0.00); force (1.09, 1.20, 0.69); work (0.12)
H13: at (-2.57, -1.98, -1.40); moved by (0.02, 0.11, 0.02); force (0.63, 0.37, -0.91); work (-0.02)
H14: at (-1.16, -2.76, -2.22); moved by (-0.01, 0.01, 0.03); force (-0.81, 0.40, -0.12); work (0.00)
H15: at (-1.07, -0.80, 0.03); moved by (-0.04, 0.16, 0.02); force (1.55, 0.17, -1.97); work (0.04)
H16: at (0.45, -1.07, -0.83); moved by (-0.08, 0.06, 0.03); force (5.29, -3.39, 0.11); work (0.31)
H17: at (0.40, 1.48, -1.34); moved by (-0.14, 0.07, -0.26); force (-0.31, -0.41, 2.40); work (0.30)
H18: at (-1.76, 1.52, -0.61); moved by (0.00, -0.02, -0.05); force (-9.62, -2.84, -8.83); work (-0.25)
H19: at (-0.13, 1.57, 2.65); moved by (-0.07, -0.08, 0.00); force (2.80, -0.78, -1.35); work (0.07)
H20: at (2.36, 0.94, 3.90); moved by (0.03, -0.04, 0.03); force (0.89, 0.22, 2.02); work (-0.04)
H21: at (3.73, -0.01, 1.83); moved by (-0.10, 0.09, -0.03); force (1.74, -0.58, -0.70); work (0.10)

Sum of the work: 7.60 eV. Energy above the relaxed shape: 7.30 eV

c1cnc([C@@H]2CO2)c([C@@H]2CO2)c1

C1: at (0.29, -2.68, -0.31); moved by (0.13, -0.03, 0.11); force (-15.68, -4.59, -3.27); work (1.13)
C2: at (1.42, -2.26, -0.23); moved by (-0.05, 0.02, -0.09); force (10.01, -2.60, 1.48); work (0.34)
N3: at (1.79, -1.08, 0.05); moved by (-0.06, -0.07, 0.06); force (2.24, 8.32, -0.34); work (0.37)
C4: at (1.02, -0.01, -0.22); moved by (0.09, 0.04, -0.06); force (-4.02, -7.20, 1.09); work (0.36)
C5: at (1.38, 1.32, 0.00); moved by (-0.07, -0.02, 0.00); force (2.32, 1.62, -1.56); work (0.10)
C6: at (1.77, 1.79, 1.29); moved by (-0.01, -0.05, -0.04); force (-1.47, 0.00, 2.96); work (0.05)
O7: at (0.53, 2.24, 0.60); moved by (-0.06, -0.04, -0.06); force (0.11, 0.05, 0.97); work (0.03)
C8: at (-0.41, -0.39, -0.44); moved by (0.00, -0.07, 0.03); force (-1.13, 5.60, -0.87); work (0.21)
C9: at (-1.49, 0.75, -0.68); moved by (-0.09, -0.02, 0.00); force (8.91, -0.61, -0.19); work (0.39)
C10: at (-2.61, 0.79, 0.07); moved by (-0.01, -0.06, -0.08); force (-5.13, 5.90, 4.55); work (0.33)
O11: at (-2.62, 0.38, -1.21); moved by (0.05, 0.02, -0.02); force (-4.34, -2.24, -3.45); work (0.10)
C12: at (-0.92, -1.59, -0.51); moved by (-0.13, 0.06, 0.09); force (6.06, -5.58, 1.00); work (0.52)
H13: at (-0.12, -3.83, -0.54); moved by (-0.02, -0.14, -0.02); force (1.70, 3.17, 0.86); work (0.25)
H14: at (2.30, -2.96, -0.14); moved by (0.06, 0.06, -0.14); force (-0.94, 0.16, -0.31); work (0.00)
H15: at (1.93, 1.74, -0.84); moved by (-0.06, 0.00, 0.00); force (0.04, 0.11, 0.10); work (0.00)
H16: at (2.50, 2.55, 1.36); moved by (-0.04, -0.05, -0.08); force (0.50, 0.47, 0.12); work (0.03)
H17: at (1.53, 1.22, 2.28); moved by (-0.07, 0.03, 0.10); force (0.58, 0.80, -2.21); work (0.12)
H18: at (-1.02, 1.60, -1.07); moved by (0.00, -0.09, 0.03); force (0.31, 1.60, -0.59); work (0.08)
H19: at (-3.23, 1.88, 0.44); moved by (-0.16, 0.06, 0.13); force (1.95, -2.89, -1.66); work (0.35)
H20: at (-2.75, 0.17, 0.87); moved by (0.01, 0.07, -0.05); force (-0.36, -2.18, 1.35); work (0.11)
H21: at (-1.80, -1.99, -0.90); moved by (0.01, -0.10, -0.04); force (-1.66, 0.10, -0.04); work (0.01)

Sum of the work: 4.88 eV. Energy above the relaxed shape: 5.18 eV

CC(=O)C[C@@H](N)CS

C1: at (0.48, -2.98, 0.43); moved by (0.00, 0.00, 0.00); force (-0.02, -0.01, -0.01); work (0.00)
C2: at (0.13, -1.73, -0.33); moved by (0.00, 0.00, 0.00); force (0.01, -0.01, 0.03); work (0.00)
O3: at (-0.34, -1.77, -1.45); moved by (0.00, 0.00, 0.00); force (0.00, 0.01, -0.02); work (0.00)
C4: at (0.40, -0.42, 0.38); moved by (0.00, 0.00, 0.00); force (-0.04, -0.06, -0.05); work (0.00)
C5: at (-0.01, 0.82, -0.41); moved by (0.00, 0.00, 0.00); force (-0.23, 0.32, 0.89); work (0.00)
N6: at (-1.46, 0.83, -0.56); moved by (0.00, 0.00, 0.00); force (-0.03, -0.10, -0.07); work (0.00)
C7: at (0.40, 2.05, 0.44); moved by (-0.03, 0.00, 0.08); force (2.70, -0.12, -4.96); work (0.24)
S8: at (0.03, 3.62, -0.45); moved by (0.00, 0.00, 0.00); force (-0.10, -0.36, 0.50); work (0.00)
H9: at (-0.14, -3.04, 1.33); moved by (0.00, 0.00, 0.00); force (0.00, 0.00, 0.00); work (0.00)
H10: at (0.30, -3.85, -0.19); moved by (0.00, 0.00, 0.00); force (0.00, 0.00, 0.00); work (0.00)
H11: at (1.52, -2.95, 0.75); moved by (0.00, 0.00, 0.00); force (0.02, 0.00, 0.01); work (0.00)
H12: at (-0.13, -0.44, 1.34); moved by (0.00, 0.00, 0.00); force (0.00, -0.02, 0.00); work (0.00)
H13: at (1.47, -0.39, 0.61); moved by (0.00, 0.00, 0.00); force (0.01, 0.00, 0.00); work (0.00)
H14: at (0.51, 0.80, -1.37); moved by (0.00, 0.00, 0.00); force (0.10, 0.24, 0.12); work (0.00)
H15: at (-1.73, 1.64, -1.09); moved by (0.00, 0.00, 0.00); force (0.00, 0.02, 0.00); work (0.00)
H16: at (-1.73, 0.03, -1.12); moved by (0.00, 0.00, 0.00); force (-0.02, -0.01, -0.01); work (0.00)
H17: at (0.00, 2.05, 1.36); moved by (0.00, 0.00, 0.00); force (-1.45, -0.02, 3.27); work (0.00)
H18: at (1.52, 2.06, 0.47); moved by (0.00, 0.00, 0.00); force (-0.90, 0.01, 0.37); work (0.00)
H19: at (-1.25, 3.68, -0.05); moved by (0.00, 0.00, 0.00); force (-0.04, 0.11, -0.07); work (0.00)

Sum of the work: 0.24 eV. Energy above the relaxed shape: 0.23 eV